Bond dissociation enthalpy by substituent (computed, isolated molecules, 298.15 K, machine-learned potential, ±2 kJ/mol)

substituent: molecule; product; bond dissociation enthalpy (kJ/mol)
cyano: N#CCCCCC[N+](=O)[O-]; [CH2]CCC#N + [CH2]C[N+](=O)[O-]; 380
fluoro: O=[N+]([O-])CCCCCF; [CH2]C[N+](=O)[O-] + [CH2]CCF; 380
methyl: CCCCCC[N+](=O)[O-]; [CH2]CCC + [CH2]C[N+](=O)[O-]; 380
ethynyl: C#CCCCCC[N+](=O)[O-]; C#CCC[CH2] + [CH2]C[N+](=O)[O-]; 380
H: CCCCC[N+](=O)[O-]; [CH2]CC + [CH2]C[N+](=O)[O-]; 380
nitro: O=[N+]([O-])CCCCC[N+](=O)[O-]; [CH2]C[N+](=O)[O-] + [CH2]CC[N+](=O)[O-]; 381
aminomethyl: NCCCCCC[N+](=O)[O-]; [CH2]CCCN + [CH2]C[N+](=O)[O-]; 381
chloro: O=[N+]([O-])CCCCCCl; [CH2]C[N+](=O)[O-] + [CH2]CCCl; 381
isopropyl: CC(C)CCCCC[N+](=O)[O-]; [CH2]CCC(C)C + [CH2]C[N+](=O)[O-]; 381
tert-butyl: CC(C)(C)CCCCC[N+](=O)[O-]; [CH2]CCC(C)(C)C + [CH2]C[N+](=O)[O-]; 381
hydroxy: O=[N+]([O-])CCCCCO; [CH2]C[N+](=O)[O-] + [CH2]CCO; 381
phenyl: O=[N+]([O-])CCCCCc1ccccc1; [CH2]C[N+](=O)[O-] + [CH2]CCc1ccccc1; 382

H: fluorobenzene (Fc1ccccc1); Fc1[c]cccc1 + [H]; 482
methoxycarbonyl: COC(=O)c1cccc(F)c1; COC(=O)c1cc[c]c(F)c1 + [H]; 483
isopropyl: CC(C)c1cccc(F)c1; CC(C)c1cc[c]c(F)c1 + [H]; 483
benzyl: Fc1cccc(Cc2ccccc2)c1; Fc1[c]ccc(Cc2ccccc2)c1 + [H]; 483
phenyl: Fc1cccc(-c2ccccc2)c1; Fc1[c]ccc(-c2ccccc2)c1 + [H]; 483
tert-butyl: CC(C)(C)c1cccc(F)c1; CC(C)(C)c1cc[c]c(F)c1 + [H]; 483
trifluoromethyl: Fc1cccc(C(F)(F)F)c1; Fc1[c]ccc(C(F)(F)F)c1 + [H]; 484
bromo: Fc1cccc(Br)c1; Fc1[c]ccc(Br)c1 + [H]; 485
chloro: Fc1cccc(Cl)c1; Fc1[c]ccc(Cl)c1 + [H]; 485
methylthio: CSc1cccc(F)c1; CSc1cc[c]c(F)c1 + [H]; 485
amino: Nc1cccc(F)c1; Nc1cc[c]c(F)c1 + [H]; 486
hydroxy: Oc1cccc(F)c1; Oc1cc[c]c(F)c1 + [H]; 486

cyclopropyl: NCCNC(=O)OCC1CC1; NCC[N]C(=O)OCC1CC1 + [H]; 451
ethyl: CCCOC(=O)NCCN; CCCOC(=O)[N]CCN + [H]; 451
benzyl: NCCNC(=O)OCCc1ccccc1; NCC[N]C(=O)OCCc1ccccc1 + [H]; 451
methylsulfonyl: CS(=O)(=O)COC(=O)NCCN; CS(=O)(=O)COC(=O)[N]CCN + [H]; 452
isopropyl: CC(C)COC(=O)NCCN; CC(C)COC(=O)[N]CCN + [H]; 452
H: COC(=O)NCCN; COC(=O)[N]CCN + [H]; 452
tert-butyl: CC(C)(C)COC(=O)NCCN; CC(C)(C)COC(=O)[N]CCN + [H]; 453
methoxy: COCOC(=O)NCCN; COCOC(=O)[N]CCN + [H]; 454
mercapto: NCCNC(=O)OCS; NCC[N]C(=O)OCS + [H]; 456
hydroxy: NCCNC(=O)OCO; NCC[N]C(=O)OCO + [H]; 458
bromo: NCCNC(=O)OCBr; NCC[N]C(=O)OCBr + [H]; 459
cyano: N#CCOC(=O)NCCN; N#CCOC(=O)[N]CCN + [H]; 463